# Calculated reaction energies (isolated molecules, 298.15 K, ±0.8 kcal/mol)

{"reaction": "CCC(O)C(N)=O + ClCl -> NC(=O)C(O)CCCl + Cl", "delta_h_kcal_per_mol": -29.1, "gibbs_energy_of_reaction_kcal_per_mol": -28.5, "log10_k": 20.9}
{"reaction": "CCC(O)C(N)=O -> CC=CC(N)=O + O", "delta_h_kcal_per_mol": 9.7, "gibbs_energy_of_reaction_kcal_per_mol": -2.5, "log10_k": 1.8}
{"reaction": "CCC(O)C(N)=O + ClCl -> CCC(O)(Cl)C(N)=O + Cl", "delta_h_kcal_per_mol": -33.9, "gibbs_energy_of_reaction_kcal_per_mol": -32.6, "log10_k": 23.9}
{"reaction": "CCC(O)C(N)=O + O -> CCC(O)C(=O)O + N", "delta_h_kcal_per_mol": 1.9, "gibbs_energy_of_reaction_kcal_per_mol": 2.3, "log10_k": -1.7}
{"reaction": "CCNc1cccc(C(N)=O)c1 + O -> CCNc1cccc(C(=O)O)c1 + N", "delta_h_kcal_per_mol": 0.0, "gibbs_energy_of_reaction_kcal_per_mol": 0.1, "log10_k": -0.1}
{"reaction": "CCNc1cccc(C(N)=O)c1 + C -> CC + CNc1cccc(C(N)=O)c1", "delta_h_kcal_per_mol": 4.5, "gibbs_energy_of_reaction_kcal_per_mol": 3.6, "log10_k": -2.7}
{"reaction": "CCNc1cccc(C(N)=O)c1 + ClCl -> CC(Cl)Nc1cccc(C(N)=O)c1 + Cl", "delta_h_kcal_per_mol": -34.4, "gibbs_energy_of_reaction_kcal_per_mol": -33.4, "log10_k": 24.5}
{"reaction": "CCNc1cccc(C(N)=O)c1 + ClCl -> CCNc1cccc(C(N)=O)c1Cl + Cl", "delta_h_kcal_per_mol": -27.0, "gibbs_energy_of_reaction_kcal_per_mol": -26.3, "log10_k": 19.3}
{"reaction": "COC(=O)c1cncc(NC(C)=O)c1 + O[N+](=O)[O-] -> COC(=O)c1cc(NC(C)=O)cnc1[N+](=O)[O-] + O", "delta_h_kcal_per_mol": -23.4, "gibbs_energy_of_reaction_kcal_per_mol": -22.0, "log10_k": 16.1}
{"reaction": "COC(=O)c1cncc(NC(C)=O)c1 + O -> CC(=O)Nc1cncc(C(=O)O)c1 + CO", "delta_h_kcal_per_mol": 5.2, "gibbs_energy_of_reaction_kcal_per_mol": 4.0, "log10_k": -2.9}
{"reaction": "COC(=O)c1cncc(NC(C)=O)c1 + ClCl -> COC(=O)c1cnc(Cl)c(NC(C)=O)c1 + Cl", "delta_h_kcal_per_mol": -32.3, "gibbs_energy_of_reaction_kcal_per_mol": -31.6, "log10_k": 23.1}
{"reaction": "COC(=O)c1cncc(NC(C)=O)c1 + O -> CC(=O)O + COC(=O)c1cncc(N)c1", "delta_h_kcal_per_mol": 0.6, "gibbs_energy_of_reaction_kcal_per_mol": -0.7, "log10_k": 0.5}
{"reaction": "C=CC(SC=CCC)c1ccc(C)cc1 + [H][H] -> CCC=CSC(CC)c1ccc(C)cc1", "delta_h_kcal_per_mol": -30.6, "gibbs_energy_of_reaction_kcal_per_mol": -21.9, "log10_k": 16.1}
{"reaction": "C=CC(SC=CCC)c1ccc(C)cc1 + BrBr -> CCC=CSC(c1ccc(C)cc1)C(Br)CBr", "delta_h_kcal_per_mol": -28.1, "gibbs_energy_of_reaction_kcal_per_mol": -15.4, "log10_k": 11.3}
{"reaction": "C=CC(SC=CCC)c1ccc(C)cc1 + [H][H] -> C=CC(SCCCC)c1ccc(C)cc1", "delta_h_kcal_per_mol": -27.8, "gibbs_energy_of_reaction_kcal_per_mol": -18.8, "log10_k": 13.8}
{"reaction": "C=CC(SC=CCC)c1ccc(C)cc1 + O[N+](=O)[O-] -> C=CC(SC=CCC)c1ccc(C)cc1[N+](=O)[O-] + O", "delta_h_kcal_per_mol": -28.2, "gibbs_energy_of_reaction_kcal_per_mol": -25.7, "log10_k": 18.9}
{"reaction": "CS(=O)(=O)c1nc(N)c[nH]1 + ClCl -> Nc1c[nH]c(S(=O)(=O)CCl)n1 + Cl", "delta_h_kcal_per_mol": -23.1, "gibbs_energy_of_reaction_kcal_per_mol": -22.4, "log10_k": 16.4}
{"reaction": "CS(=O)(=O)c1nc(N)c[nH]1 + O[N+](=O)[O-] -> CS(=O)(=O)c1nc(N)c([N+](=O)[O-])[nH]1 + O", "delta_h_kcal_per_mol": -31.4, "gibbs_energy_of_reaction_kcal_per_mol": -29.5, "log10_k": 21.7}
{"reaction": "CS(=O)(=O)c1nc(N)c[nH]1 + ClCl -> CS(=O)(=O)c1nc(N)c(Cl)[nH]1 + Cl", "delta_h_kcal_per_mol": -25.9, "gibbs_energy_of_reaction_kcal_per_mol": -25.4, "log10_k": 18.6}
{"reaction": "CN(CO)C1CNC1(O)C(C)(C)C + ClCl -> CN(CO)C1(Cl)CNC1(O)C(C)(C)C + Cl", "delta_h_kcal_per_mol": -32.9, "gibbs_energy_of_reaction_kcal_per_mol": -31.2, "log10_k": 22.9}
{"reaction": "CN(CO)C1CNC1(O)C(C)(C)C -> CN(C=O)C1CNC1(O)C(C)(C)C + [H][H]", "delta_h_kcal_per_mol": 2.0, "gibbs_energy_of_reaction_kcal_per_mol": -6.7, "log10_k": 4.9}
{"reaction": "CN(CO)C1CNC1(O)C(C)(C)C -> CN(CO)C1=C(C(C)(C)C)NC1 + O", "delta_h_kcal_per_mol": 19.5, "gibbs_energy_of_reaction_kcal_per_mol": 6.2, "log10_k": -4.5}
{"reaction": "CN(CO)C1CNC1(O)C(C)(C)C + ClCl -> CC(C)(C)C1(O)NCC1N(CO)CCl + Cl", "delta_h_kcal_per_mol": -34.7, "gibbs_energy_of_reaction_kcal_per_mol": -33.8, "log10_k": 24.8}
{"reaction": "C#Cc1cc(N(C)C)cc(N(C)C)c1 + ClCl -> C#Cc1cc(N(C)C)c(Cl)c(N(C)C)c1 + Cl", "delta_h_kcal_per_mol": -25.1, "gibbs_energy_of_reaction_kcal_per_mol": -23.3, "log10_k": 17.1}
{"reaction": "C#Cc1cc(N(C)C)cc(N(C)C)c1 + C -> C#C + Cc1cc(N(C)C)cc(N(C)C)c1", "delta_h_kcal_per_mol": 8.7, "gibbs_energy_of_reaction_kcal_per_mol": 8.1, "log10_k": -5.9}
{"reaction": "C#Cc1cc(N(C)C)cc(N(C)C)c1 + [H][H] -> C=Cc1cc(N(C)C)cc(N(C)C)c1", "delta_h_kcal_per_mol": -40.4, "gibbs_energy_of_reaction_kcal_per_mol": -31.7, "log10_k": 23.2}
{"reaction": "C#Cc1cc(N(C)C)cc(N(C)C)c1 + ClCl -> C#Cc1cc(N(C)C)cc(N(C)CCl)c1 + Cl", "delta_h_kcal_per_mol": -33.1, "gibbs_energy_of_reaction_kcal_per_mol": -32.0, "log10_k": 23.5}
{"reaction": "CC(N)([SiH3])C#N + O -> CC(N)([SiH3])C(N)=O", "delta_h_kcal_per_mol": -20.5, "gibbs_energy_of_reaction_kcal_per_mol": -9.1, "log10_k": 6.7}
{"reaction": "CC(N)([SiH3])C#N + ClCl -> N#CC(N)([SiH3])CCl + Cl", "delta_h_kcal_per_mol": -27.2, "gibbs_energy_of_reaction_kcal_per_mol": -26.6, "log10_k": 19.5}
{"reaction": "CC(N)([SiH3])C#N + C -> CC#N + CC(N)[SiH3]", "delta_h_kcal_per_mol": 3.5, "gibbs_energy_of_reaction_kcal_per_mol": 2.1, "log10_k": -1.6}